**Calculated reaction energies (isolated molecules, 298.15 K, ±0.6 kcal/mol)**

reaction: type | ΔH (kcal/mol)
- CCOC1CCNC1 + methanol, CO ⇌ OCCOC1CCNC1 + methane, C: reverse of the exchange of groups with methane | -6.5
- C=COC1CCNC1 + water, O ⇌ OCCOC1CCNC1: reverse of the loss of water | -6.2
- C=COc1cnno1 + water, O ⇌ OCCOc1cnno1: reverse of the loss of water | -9.4
- ethanol, CCO + COc1cnno1 ⇌ OCCOc1cnno1 + methane, C: reverse of the exchange of groups with methane | -5.5
- O=[N+]([O-])c1scnc1SCCO + water, O ⇌ OCCSc1cscn1 + nitric acid, O[N+](=O)[O-]: reverse of the nitration of the aromatic ring with nitric acid | 24.0
- OC(Cl)CSc1cscn1 + hydrogen chloride, Cl ⇌ OCCSc1cscn1 + chlorine, ClCl: reverse of the chlorination of a saturated carbon | 34.6
- C=Cc1cc[nH]c1 + water, O ⇌ OCCc1cc[nH]c1: reverse of the loss of water | -6.6
- ethanol, CCO + Cc1cc[nH]c1 ⇌ OCCc1cc[nH]c1 + methane, C: reverse of the exchange of groups with methane | -4.0
- O=[N+]([O-])c1ccc(CCO)nn1 + water, O ⇌ OCCc1cccnn1 + nitric acid, O[N+](=O)[O-]: reverse of the nitration of the aromatic ring with nitric acid | 25.2
- OC(Cl)Cc1cccnn1 + hydrogen chloride, Cl ⇌ OCCc1cccnn1 + chlorine, ClCl: reverse of the chlorination of a saturated carbon | 35.2
- O=[N+]([O-])c1cnnnc1CCO + water, O ⇌ OCCc1ccnnn1 + nitric acid, O[N+](=O)[O-]: reverse of the nitration of the aromatic ring with nitric acid | 21.7
- OC(Cl)Cc1ccnnn1 + hydrogen chloride, Cl ⇌ OCCc1ccnnn1 + chlorine, ClCl: reverse of the chlorination of a saturated carbon | 34.5